Calculated conformers (gas phase, atoms numbered as in the SMILES, hydrogens last, ±0.4 kJ/mol)

C#CCC[C@@H](CC=O)SC:

| conformer | shape | ΔE (kJ/mol) |
| --- | --- | --- |
| 1 | C2-C3-C4-C5 -60°; C3-C4-C5-C6 174°; C4-C5-C6-C7 -167°; C5-C6-C7-O8 13°; C4-C5-S9-C10 119° | 0.00 |
| 2 | C2-C3-C4-C5 55°; C3-C4-C5-C6 54°; C4-C5-C6-C7 53°; C5-C6-C7-O8 -114°; C4-C5-S9-C10 162° | 5.16 |
| 3 | C2-C3-C4-C5 -62°; C3-C4-C5-C6 172°; C4-C5-C6-C7 -67°; C5-C6-C7-O8 124°; C4-C5-S9-C10 -66° | 5.49 |
| 4 | C2-C3-C4-C5 -174°; C3-C4-C5-C6 -62°; C4-C5-C6-C7 -68°; C5-C6-C7-O8 -8°; C4-C5-S9-C10 60° | 6.04 |
| 5 | C2-C3-C4-C5 -179°; C3-C4-C5-C6 -59°; C4-C5-C6-C7 -154°; C5-C6-C7-O8 15°; C4-C5-S9-C10 77° | 7.45 |

COC/C=C/C=C/C=C/C1CC1:

| conformer | shape | ΔE (kJ/mol) |
| --- | --- | --- |
| 1 | C1-O2-C3-C4 -70°; O2-C3-C4-C5 122°; C4-C5-C6-C7 -180°; C6-C7-C8-C9 -180°; C8-C9-C10-C11 89° | 0.00 |
| 2 | C1-O2-C3-C4 71°; O2-C3-C4-C5 -121°; C4-C5-C6-C7 -179°; C6-C7-C8-C9 -178°; C8-C9-C10-C11 91° | 0.10 |
| 3 | C1-O2-C3-C4 -177°; O2-C3-C4-C5 -125°; C4-C5-C6-C7 -180°; C6-C7-C8-C9 -180°; C8-C9-C10-C11 89° | 1.67 |
| 4 | C1-O2-C3-C4 -80°; O2-C3-C4-C5 -12°; C4-C5-C6-C7 -180°; C6-C7-C8-C9 180°; C8-C9-C10-C11 37° | 4.72 |
| 5 | C1-O2-C3-C4 -74°; O2-C3-C4-C5 -117°; C4-C5-C6-C7 -180°; C6-C7-C8-C9 180°; C8-C9-C10-C11 -21° | 6.38 |